Calculated bond lengths and angles (gas phase, atoms numbered as in the SMILES, hydrogens last)

O=S(=O)(c1cn[nH]c1)[C@H]1C[C@H](B(O)O)[C@H](/C=N\O)CS1

bond	length (Å)
O1=S2	1.432
S2=O3	1.432
S2-C4	1.731
C4:C5	1.412
C5:N6	1.324
N6:N7	1.351
N7:C8	1.342
S2-C9	1.794
C9-C10	1.523
C10-C11	1.534
C11-B12	1.589
B12-O13	1.366
B12-O14	1.361
C11-C15	1.549
C15-C16	1.501
C16=N17	1.278
N17-O18	1.403
C15-C19	1.524
C19-S20	1.805
C8:C4	1.379
S20-C9	1.812
C5-H21	1.076
N7-H22	1.003
C8-H23	1.075
C9-H24	1.092
C10-H25	1.091
C10-H26	1.093
C11-H27	1.095
O13-H28	0.959
O14-H29	0.961
C15-H30	1.093
C16-H31	1.085
O18-H32	0.960
C19-H33	1.090
C19-H34	1.093

angle	value (degrees)
O1-S2-O3	121.2
O1-S2-C4	107.7
O1-S2-C9	106.3
O3-S2-C4	107.8
O3-S2-C9	107.4
C4-S2-C9	105.4
S2-C4-C5	128.7
S2-C4-C8	126.1
C5-C4-C8	105.3
C4-C5-N6	111.1
C5-N6-N7	104.4
N6-N7-C8	113.7
N7-C8-C4	105.6
S2-C9-C10	111.2

O=S(=O)(c1cn[nH]c1)[C@H]1C[C@H](B(O)O)[C@@H](/C=N\O)CS1

bond	length (Å)
O1=S2	1.436
S2=O3	1.435
S2-C4	1.732
C4:C5	1.413
C5:N6	1.323
N6:N7	1.351
N7:C8	1.342
S2-C9	1.803
C9-C10	1.530
C10-C11	1.539
C11-B12	1.580
B12-O13	1.365
B12-O14	1.365
C11-C15	1.532
C15-C16	1.501
C16=N17	1.276
N17-O18	1.407
C15-C19	1.531
C19-S20	1.807
C8:C4	1.379
S20-C9	1.797
C5-H21	1.075
N7-H22	1.003
C8-H23	1.075
C9-H24	1.091
C10-H25	1.093
C10-H26	1.091
C11-H27	1.095
O13-H28	0.958
O14-H29	0.958
C15-H30	1.092
C16-H31	1.085
O18-H32	0.959
C19-H33	1.089
C19-H34	1.089

angle	value (degrees)
O1-S2-O3	120.3
O1-S2-C4	107.2
O1-S2-C9	106.5
O3-S2-C4	108.3
O3-S2-C9	109.0
C4-S2-C9	104.4
S2-C4-C5	129.7
S2-C4-C8	125.0
C5-C4-C8	105.3
C4-C5-N6	111.0
C5-N6-N7	104.5
N6-N7-C8	113.5
N7-C8-C4	105.6
S2-C9-C10	110.7